Computed positions (Å) and forces (eV/Å, ±0.009), distorted molecules. Atoms in the order of the SMILES, hydrogens last

**N[C@H](CO)c1ccc(C(F)(F)F)cc1**

Energy above the relaxed shape: 6.00 eV

atom  x (Å)  y (Å)  z (Å)  Fx (eV/Å)  Fy (eV/Å)  Fz (eV/Å)
N1    1.74   -2.24  0.05   -7.30      -2.40      0.90
C2    0.71   -1.48  0.93   3.06       -4.07      -4.08
C3    -0.23  -2.66  1.03   -5.63      5.10       2.45
O4    0.11   -3.65  1.86   -6.16      2.22       4.20
C5    0.31   -0.17  0.41   -1.27      -11.55     -10.10
C6    0.27   0.75   1.15   1.66       15.40      8.40
C7    -0.13  2.07   0.60   0.16       0.42       1.35
C8    -0.69  2.23   -0.66  1.00       -1.72      0.27
C9    -1.12  3.50   -1.21  2.13       -2.36      -6.46
F10   -1.22  4.27   -0.30  -3.14      5.42       4.77
F11   -2.22  3.29   -2.14  2.16       1.28       2.50
F12   -0.08  4.14   -1.99  -1.61      -1.54      0.02
C13   -0.69  1.14   -1.50  -0.59      -4.59      -2.99
C14   -0.17  -0.06  -0.99  -0.54      -1.67      1.02
H15   1.30   -2.52  -0.82  0.67       0.37       0.13
H16   2.56   -1.89  0.01   6.70       3.11       -0.89
H17   1.28   -1.39  1.79   0.38       0.40       2.24
H18   -0.83  -2.88  0.14   0.95       -0.46      -0.57
H19   -1.06  -2.16  1.64   0.12       -0.48      -0.67
H20   0.78   -3.99  1.50   8.40       -4.81      -3.87
H21   0.97   0.91   2.06   -1.94      -0.90      -0.99
H22   0.09   2.94   1.24   -0.52      -0.64      -0.63
H23   -1.17  0.97   -2.61  1.24       1.30       3.04
H24   -0.24  -1.11  -1.45  0.08       2.17       -0.05

**N#CC(=O)CCC(=O)CF**

Energy above the relaxed shape: 1.00 eV

atom  x (Å)  y (Å)  z (Å)  Fx (eV/Å)  Fy (eV/Å)  Fz (eV/Å)
N1    3.06   1.06   2.98   -2.92      -1.66      -3.84
C2    2.39   0.68   2.04   3.47       2.07       4.22
C3    1.71   0.38   0.78   -0.59      -0.81      0.69
O4    2.14   -0.51  0.09   0.12       -0.07      -0.65
C5    0.45   1.16   0.57   1.16       -1.11      0.03
C6    -0.36  0.67   -0.50  -1.70      -1.71      -3.92
C7    -0.89  -0.75  -0.29  -0.22      -0.49      4.68
O8    -0.81  -1.20  0.90   -0.34      0.67       -3.95
C9    -1.61  -1.56  -1.38  -2.23      3.20       1.51
F10   -1.82  -0.68  -2.48  0.34       -1.39      0.76
H11   0.77   2.13   0.40   0.53       2.45       -0.37
H12   -0.11  1.14   1.44   -0.83      0.05       2.16
H13   -1.17  1.33   -0.88  0.24       -0.32      0.71
H14   0.18   0.51   -1.43  0.59       0.33       -0.23
H15   -1.08  -2.42  -1.57  1.36       -1.70      -1.17
H16   -2.61  -1.86  -0.95  1.02       0.48       -0.63

**COCNC(=S)N[S@](C)=O**

Energy above the relaxed shape: 0.26 eV

atom  x (Å)  y (Å)  z (Å)  Fx (eV/Å)  Fy (eV/Å)  Fz (eV/Å)
C1    -0.60  1.95   2.21   -0.17      1.17       0.08
O2    0.51   1.46   1.49   0.15       -0.22      -0.17
C3    0.81   0.10   1.79   -0.51      0.82       1.26
N4    -0.20  -0.80  1.36   -1.82      -1.87      0.17
C5    -0.58  -1.06  0.08   1.11       1.56       -0.70
S6    -1.55  -2.28  -0.42  -0.44      -0.66      0.20
N7    -0.02  -0.19  -0.83  0.18       0.83       0.36
S8    -0.59  -0.07  -2.47  -0.09      0.30       0.38
C9    0.54   -1.28  -3.12  -1.34      -0.18      -2.22
O10   -0.08  1.24   -2.91  -0.05      -0.27      0.12
H11   -1.50  1.39   1.97   0.02       0.12       0.01
H12   -0.40  1.88   3.30   -0.12      0.09       -0.36
H13   -0.73  3.04   1.92   0.17       -1.44      0.37
H14   1.72   -0.09  1.28   0.92       -0.12      -0.34
H15   0.92   -0.01  2.89   0.07       -0.07      -0.73
H16   -0.67  -1.48  1.99   0.69       0.84       -0.11
H17   0.29   0.75   -0.49  -0.33      -0.93      -0.32
H18   0.36   -2.23  -2.67  -0.07      -0.39      0.29
H19   1.51   -0.90  -2.97  1.18       0.35       0.15
H20   0.29   -1.34  -4.24  0.43       0.09       1.56

**N#Cc1ccc(BCO)cc1**

Energy above the relaxed shape: 3.72 eV

atom  x (Å)  y (Å)  z (Å)  Fx (eV/Å)  Fy (eV/Å)  Fz (eV/Å)
N1    0.56   -2.57  -4.43  -1.53      5.85       6.95
C2    0.36   -1.77  -3.44  1.85       -6.80      -7.31
C3    0.20   -1.04  -2.24  0.48       -1.99      -0.43
C4    0.50   -1.62  -1.02  -1.63      6.43       0.87
C5    0.39   -0.84  0.14   -0.75      -1.28      1.00
C6    -0.20  0.45   0.09   -0.09      0.73       -0.39
B7    -0.44  1.34   1.42   -1.11      2.69       -7.76
C8    -0.19  1.21   2.78   -1.06      -7.88      5.13
O9    0.40   -0.23  3.16   -0.84      2.98       -9.12
C10   -0.54  0.99   -1.23  2.70       -6.09      1.03
C11   -0.29  0.20   -2.40  -0.38      2.13       6.06
H12   0.86   -2.50  -0.99  2.32       -5.98      0.26
H13   0.59   -1.32  1.16   -0.13      0.97       -1.60
H14   -0.79  2.59   1.16   0.21       -1.96      0.26
H15   0.38   1.91   3.15   3.14       3.63       2.04
H16   -1.10  1.14   3.37   -0.47      0.74       -0.21
H17   0.47   -0.38  3.99   0.38       -0.69      7.97
H18   -0.84  1.91   -1.26  -1.89      4.73       -0.44
H19   -0.59  0.47   -3.29  -1.21      1.78       -4.32

**C[Si](C)(C)/C=C/c1cccs1**

Energy above the relaxed shape: 6.93 eV

atom  x (Å)  y (Å)  z (Å)  Fx (eV/Å)  Fy (eV/Å)  Fz (eV/Å)
C1    2.09   0.89   -1.46  0.16       -5.54      -1.23
Si2   0.71   1.61   -0.62  -2.26      2.10       -0.76
C3    1.34   2.95   0.53   -8.40      -12.40     7.62
C4    -0.43  2.71   -1.96  4.58       -4.14      -0.86
C5    -0.31  0.23   0.23   -4.05      24.60      1.48
C6    -0.16  -0.88  0.20   5.53       -23.09     -3.41
C7    -0.93  -1.96  0.76   3.18       -4.99      -0.64
C8    -0.53  -3.40  0.76   -4.05      3.75       1.58
C9    -1.58  -4.14  1.55   2.80       1.15       -1.44
C10   -2.50  -3.42  2.21   7.50       5.40       -5.71
S11   -2.19  -1.64  1.70   -3.79      -1.16      2.91
H12   1.73   0.09   -2.30  0.52       1.82       1.68
H13   2.72   0.21   -0.81  -0.52      1.24       -0.67
H14   2.64   1.58   -1.99  1.47       1.45       -0.90
H15   2.10   2.38   1.25   -1.91      0.94       -0.72
H16   1.88   3.55   0.22   8.59       10.87      -6.04
H17   0.41   3.30   1.07   1.38       0.08       -0.16
H18   0.27   3.46   -2.35  -0.80      -0.28      -0.04
H19   -0.82  1.94   -2.65  0.47       0.84       -0.19
H20   -1.20  3.00   -1.40  -3.48      2.15       2.37
H21   -1.18  0.71   0.81   1.10       -0.81      -0.61
H22   0.71   -1.33  -0.51  -1.64      0.78       1.62
H23   0.38   -3.60  0.26   0.44       -1.03      -0.29
H24   -1.58  -5.18  1.64   0.20       -1.67      0.02
H25   -3.27  -3.64  2.67   -7.00      -2.05      4.38

**C[Si](C)(C)/C=[O+]/[O-]**

Energy above the relaxed shape: 0.96 eV

atom  x (Å)  y (Å)  z (Å)  Fx (eV/Å)  Fy (eV/Å)  Fz (eV/Å)
C1    -1.00  1.20   1.08   0.34       1.11       -2.46
Si2   -0.14  0.03   -0.05  -1.77      -1.15      -2.91
C3    -1.04  -1.65  -0.10  0.85       -2.05      0.46
C4    -0.08  0.63   -1.90  3.08       0.67       2.08
C5    1.58   -0.26  0.50   2.80       -2.01      -1.44
O6    1.96   0.33   1.54   1.19       0.02       0.82
O7    3.25   0.09   1.95   -0.56      0.26       -0.02
H8    -0.46  2.15   1.04   -0.04      0.02       0.42
H9    -0.96  0.76   2.00   0.06       -0.68      2.64
H10   -2.03  1.39   0.81   -0.16      -0.14      -0.14
H11   -0.57  -2.50  -0.79  -0.79      2.03       1.33
H12   -2.09  -1.52  -0.43  0.65       -0.07      0.38
H13   -1.02  -2.12  0.97   -0.33      0.76       -1.69
H14   -1.04  0.78   -2.25  -1.90      0.48       -0.76
H15   0.51   1.60   -1.85  -0.90      -0.68      -0.29
H16   0.49   0.02   -2.61  -0.19      -0.28      0.32
H17   2.46   -0.95  -0.01  -2.33      1.73       1.24